Conformers, calculated (isolated molecules, atoms numbered as in the SMILES, hydrogens last, ±0.1 kcal/mol):

O=C(OC(F)(F)F)C1CCCCC1:

| conformer | shape | ΔE (kcal/mol) |
| --- | --- | --- |
| 1 | O1-C2-O3-C4 2°; C2-O3-C4-F5 61°; O1-C2-C8-C9 -106°; C2 on C8 equatorial | 0.00 |
| 2 | O1-C2-O3-C4 0°; C2-O3-C4-F5 -61°; O1-C2-C8-C9 -118°; C2 on C8 equatorial | 0.63 |

OCCCc1cccc(C(F)(F)F)c1:

| conformer | shape | ΔE (kcal/mol) |
| --- | --- | --- |
| 1 | H15-O1-C2-C3 -179°; O1-C2-C3-C4 58°; C2-C3-C4-C5 59°; C3-C4-C5-C6 81°; C8-C9-C10-F11 142° | 0.00 |
| 2 | H15-O1-C2-C3 68°; O1-C2-C3-C4 57°; C2-C3-C4-C5 62°; C3-C4-C5-C6 -95°; C8-C9-C10-F11 26° | 0.42 |
| 3 | H15-O1-C2-C3 -68°; O1-C2-C3-C4 -57°; C2-C3-C4-C5 -61°; C3-C4-C5-C6 95°; C8-C9-C10-F11 30° | 0.42 |
| 4 | H15-O1-C2-C3 69°; O1-C2-C3-C4 56°; C2-C3-C4-C5 61°; C3-C4-C5-C6 84°; C8-C9-C10-F11 152° | 0.64 |
| 5 | H15-O1-C2-C3 -179°; O1-C2-C3-C4 62°; C2-C3-C4-C5 179°; C3-C4-C5-C6 87°; C8-C9-C10-F11 -9° | 0.77 |

N[C@H]1CCC(=O)[C@H](C2CC2)C1:

| conformer | shape | ΔE (kcal/mol) |
| --- | --- | --- |
| 1 | H12-N1-C2-C3 179°; C5-C7-C8-C9 158° | 0.00 |
| 2 | H12-N1-C2-C3 63°; C5-C7-C8-C9 148° | 1.01 |
| 3 | H12-N1-C2-C3 -63°; C5-C7-C8-C9 149° | 1.20 |
| 4 | H12-N1-C2-C3 56°; C5-C7-C8-C9 145° | 1.21 |
| 5 | H12-N1-C2-C3 62°; C5-C7-C8-C9 35° | 1.95 |

N[C@H]1CCC(=O)[C@@H](C2CC2)C1:

| conformer | shape | ΔE (kcal/mol) |
| --- | --- | --- |
| 1 | H12-N1-C2-C3 179°; C5-C7-C8-C9 -158° | 0.00 |
| 2 | H12-N1-C2-C3 179°; C5-C7-C8-C9 -158° | 0.20 |
| 3 | H12-N1-C2-C3 60°; C5-C7-C8-C9 99° | 1.43 |
| 4 | H12-N1-C2-C3 -179°; C5-C7-C8-C9 100° | 1.65 |
| 5 | H12-N1-C2-C3 179°; C5-C7-C8-C9 -35° | 1.90 |

NC(=O)CC#Cc1cnc(O)s1:

| conformer | shape | ΔE (kcal/mol) |
| --- | --- | --- |
| 1 | H13-N1-C2-O3 -1°; N1-C2-C4-C5 -4°; N9-C10-O11-H18 0° | 0.00 |
| 2 | H13-N1-C2-O3 1°; N1-C2-C4-C5 1°; N9-C10-O11-H18 0° | 0.01 |
| 3 | H13-N1-C2-O3 0°; N1-C2-C4-C5 3°; N9-C10-O11-H18 0° | 0.03 |
| 4 | H13-N1-C2-O3 178°; N1-C2-C4-C5 2°; N9-C10-O11-H18 0° | 0.59 |
| 5 | H13-N1-C2-O3 -5°; N1-C2-C4-C5 -173°; N9-C10-O11-H18 0° | 3.66 |

CC(=O)OC=C=CC1CC1:

| conformer | shape | ΔE (kcal/mol) |
| --- | --- | --- |
| 1 | C1-C2-O4-C5 179°; C2-O4-C5-C6 179°; C6-C7-C8-C9 -145° | 0.00 |
| 2 | C1-C2-O4-C5 -180°; C2-O4-C5-C6 -177°; C6-C7-C8-C9 -147° | 0.00 |
| 3 | C1-C2-O4-C5 -179°; C2-O4-C5-C6 -176°; C6-C7-C8-C9 2° | 0.39 |
| 4 | C1-C2-O4-C5 179°; C2-O4-C5-C6 175°; C6-C7-C8-C9 -74° | 0.72 |